Conformers (computed, isolated molecules, atoms numbered as in the SMILES, hydrogens last, machine-learned potential, ±0.004 eV):

CC(=O)[C@@](CN(C)C)(c1ccccn1)c1nnns1:

conformer: shape | ΔE (eV)
- 1: C1-C2-C4-C5 -155°; C2-C4-C5-N6 -166°; C4-C5-N6-C7 -87°; C2-C4-C9-C10 117°; C2-C4-C15-N16 -34° | 0.000
- 2: C1-C2-C4-C5 161°; C2-C4-C5-N6 157°; C4-C5-N6-C7 73°; C2-C4-C9-C10 -60°; C2-C4-C15-N16 64° | 0.050
- 3: C1-C2-C4-C5 174°; C2-C4-C5-N6 74°; C4-C5-N6-C7 105°; C2-C4-C9-C10 -38°; C2-C4-C15-N16 40° | 0.071
- 4: C1-C2-C4-C5 -169°; C2-C4-C5-N6 -172°; C4-C5-N6-C7 -89°; C2-C4-C9-C10 -55°; C2-C4-C15-N16 -21° | 0.094
- 5: C1-C2-C4-C5 143°; C2-C4-C5-N6 -80°; C4-C5-N6-C7 76°; C2-C4-C9-C10 -2°; C2-C4-C15-N16 -77° | 0.098

OCC[C@@H](O)c1ccc(Cl)cc1:

- 1: H13-O1-C2-C3 50°; O1-C2-C3-C4 -76°; C2-C3-C4-O5 57°; C3-C4-O5-H19 -180°; C3-C4-C6-C7 -77°; hydrogen bond O1-H···O5 2.01 Å | 0.000
- 2: H13-O1-C2-C3 175°; O1-C2-C3-C4 -63°; C2-C3-C4-O5 69°; C3-C4-O5-H19 -40°; C3-C4-C6-C7 80°; hydrogen bond O5-H···O1 1.93 Å | 0.000
- 3: H13-O1-C2-C3 -172°; O1-C2-C3-C4 61°; C2-C3-C4-O5 -70°; C3-C4-O5-H19 39°; C3-C4-C6-C7 -110°; hydrogen bond O5-H···O1 1.93 Å | 0.007
- 4: H13-O1-C2-C3 73°; O1-C2-C3-C4 62°; C2-C3-C4-O5 -64°; C3-C4-O5-H19 39°; C3-C4-C6-C7 73°; hydrogen bond O5-H···O1 1.95 Å | 0.034
- 5: H13-O1-C2-C3 -178°; O1-C2-C3-C4 -58°; C2-C3-C4-O5 -179°; C3-C4-O5-H19 -178°; C3-C4-C6-C7 101° | 0.043

N#Cc1ccnc2c1cc(SC/C=N\O)c1ccccc12:

- 1: C9-C10-S11-C12 101°; C10-S11-C12-C13 -64°; S11-C12-C13-N14 103°; C13-N14-O15-H28 179° | 0.000
- 2: C9-C10-S11-C12 83°; C10-S11-C12-C13 68°; S11-C12-C13-N14 -104°; C13-N14-O15-H28 -180° | 0.055
- 3: C9-C10-S11-C12 74°; C10-S11-C12-C13 63°; S11-C12-C13-N14 -109°; C13-N14-O15-H28 -180° | 0.057
- 4: C9-C10-S11-C12 -108°; C10-S11-C12-C13 65°; S11-C12-C13-N14 94°; C13-N14-O15-H28 -180° | 0.078
- 5: C9-C10-S11-C12 -109°; C10-S11-C12-C13 57°; S11-C12-C13-N14 88°; C13-N14-O15-H28 -180° | 0.079

c1nnc(OC[C@@H]2CCCOC2)[nH]1:

- 1: N3-C4-O5-C6 3°; C4-O5-C6-C7 80°; O5-C6-C7-C8 -176°; C6 on C7 equatorial | 0.000
- 2: N3-C4-O5-C6 1°; C4-O5-C6-C7 180°; O5-C6-C7-C8 -175°; C6 on C7 equatorial | 0.001
- 3: N3-C4-O5-C6 0°; C4-O5-C6-C7 81°; O5-C6-C7-C8 -172°; C6 on C7 axial | 0.013
- 4: N3-C4-O5-C6 -1°; C4-O5-C6-C7 -77°; O5-C6-C7-C8 -56°; C6 on C7 axial | 0.017
- 5: N3-C4-O5-C6 -1°; C4-O5-C6-C7 179°; O5-C6-C7-C8 -63°; C6 on C7 equatorial | 0.024

CC(C)[C@@H](NC(=O)c1ccccc1)N(C)C:

- 1: C1-C2-C4-N5 63°; C2-C4-N5-C6 -131°; C4-N5-C6-O7 -1°; N5-C6-C8-C9 -158°; C2-C4-N14-C15 -65° | 0.000
- 2: C1-C2-C4-N5 62°; C2-C4-N5-C6 -131°; C4-N5-C6-O7 -2°; N5-C6-C8-C9 157°; C2-C4-N14-C15 -64° | 0.007
- 3: C1-C2-C4-N5 -63°; C2-C4-N5-C6 -108°; C4-N5-C6-O7 4°; N5-C6-C8-C9 -157°; C2-C4-N14-C15 172° | 0.046
- 4: C1-C2-C4-N5 53°; C2-C4-N5-C6 45°; C4-N5-C6-O7 -5°; N5-C6-C8-C9 151°; C2-C4-N14-C15 -67° | 0.117
- 5: C1-C2-C4-N5 167°; C2-C4-N5-C6 -145°; C4-N5-C6-O7 2°; N5-C6-C8-C9 158°; C2-C4-N14-C15 -96° | 0.152

C=C[C@@H](N)O/C=C/C(C)C:

- 1: C1-C2-C3-N4 18°; C2-C3-N4-H15 59°; C2-C3-O5-C6 164°; C3-O5-C6-C7 -3°; C6-C7-C8-C9 -120° | 0.000
- 2: C1-C2-C3-N4 23°; C2-C3-N4-H15 60°; C2-C3-O5-C6 79°; C3-O5-C6-C7 -3°; C6-C7-C8-C9 -116° | 0.018
- 3: C1-C2-C3-N4 116°; C2-C3-N4-H15 54°; C2-C3-O5-C6 165°; C3-O5-C6-C7 -3°; C6-C7-C8-C9 -121° | 0.051
- 4: C1-C2-C3-N4 -128°; C2-C3-N4-H15 -179°; C2-C3-O5-C6 165°; C3-O5-C6-C7 156°; C6-C7-C8-C9 5° | 0.059
- 5: C1-C2-C3-N4 114°; C2-C3-N4-H15 58°; C2-C3-O5-C6 80°; C3-O5-C6-C7 -3°; C6-C7-C8-C9 1° | 0.085